Computed bond lengths and angles of CC(C)(C)F (gas phase, atoms numbered as in the SMILES, hydrogens last)

bond	length (Å)
C1-C2	1.513
C2-C3	1.514
C2-C4	1.514
C2-F5	1.408

angle	value (degrees)
C1-C2-C3	112.2
C1-C2-C4	112.1
C1-C2-F5	106.6
C3-C2-C4	112.1
C3-C2-F5	106.6
C4-C2-F5	106.7